Enthalpies of isomers (calculated, isolated molecules, 298.15 K, machine-learned potential, ±0.2 kcal/mol)

**C6H6O**

isomer	enthalpy above the lowest of these (kcal/mol)
CC#C/C=C/C=O	0.0
CC#C/C=C\C=O	0.8

**C16H20F3NO2**

isomer	enthalpy above the lowest of these (kcal/mol)
C[C@H](c1ccncc1)[C@H]1CCO[C@@]2(OC(F)(F)F)CC[C@H]2C1	0.0
C[C@H](c1ccncc1)[C@H]1CCO[C@]2(OC(F)(F)F)CC[C@H]2C1	3.2
C[C@H](c1ccncc1)[C@H]1CCO[C@@]2(OC(F)(F)F)CC[C@@H]2C1	3.8
C[C@H](c1ccncc1)[C@@H]1CCO[C@]2(OC(F)(F)F)CC[C@H]2C1	4.8